Geometry (computed, gas phase, Å, at the energy minimum)

SC#CCc1ccco1, C7H6OS:

Rotational constants (GHz): 3.812, 0.559, 0.528

15
SC#CCc1ccco1
S -3.837 2.076 -0.334
C -2.169 1.803 -0.324
C -0.989 1.555 -0.395
C 0.442 1.247 -0.444
C 0.754 -0.167 -0.094
C 1.300 -1.192 -0.793
C 1.340 -2.312 0.102
C 0.814 -1.873 1.269
O 0.452 -0.565 1.171
H -3.868 2.864 0.748
H 0.827 1.441 -1.445
H 0.967 1.921 0.236
H 1.628 -1.156 -1.816
H 1.707 -3.302 -0.099
H 0.632 -2.339 2.219

C#C[C@]12NCC[C@H]1COC[C@H]2C, C10H15NO:

Rotational constants (GHz): 1.207, 1.037, 0.737

27
C#C[C@]12NCC[C@H]1COC[C@H]2C
C -3.074 -0.563 -0.187
C -1.889 -0.366 -0.070
C -0.444 -0.082 0.052
N -0.119 1.275 -0.397
C -0.219 1.280 -1.867
C 0.058 -0.178 -2.292
C 0.334 -0.921 -0.981
C 1.823 -0.913 -0.664
O 2.093 -1.304 0.665
C 1.536 -0.369 1.568
C 0.018 -0.345 1.494
C -0.553 0.665 2.478
H -4.116 -0.744 -0.287
H -0.747 1.953 0.013
H -1.210 1.586 -2.209
H 0.510 1.977 -2.277
H 0.904 -0.253 -2.976
H -0.811 -0.598 -2.793
H -0.031 -1.947 -0.991
H 2.231 0.089 -0.845
H 2.340 -1.619 -1.312
H 1.854 -0.673 2.565
H 1.933 0.632 1.361
H -0.340 -1.345 1.756
H -1.641 0.693 2.424
H -0.273 0.406 3.499
H -0.169 1.665 2.272

C#C[C@]12NCC[C@H]1COC[C@@H]2C, C10H15NO:

Rotational constants (GHz): 1.165, 0.991, 0.782

27
C#C[C@]12NCC[C@H]1COC[C@@H]2C
C 1.499 -2.372 1.033
C 0.844 -1.407 0.723
C 0.038 -0.225 0.379
N -0.796 0.213 1.516
C -2.113 -0.402 1.354
C -2.355 -0.216 -0.134
C -0.998 -0.581 -0.738
C -0.655 0.121 -2.040
O 0.713 -0.059 -2.347
C 1.587 0.587 -1.425
C 0.934 0.929 -0.091
C 1.986 1.332 0.929
H 2.072 -3.226 1.295
H -0.365 -0.036 2.396
H -2.120 -1.470 1.604
H -2.845 0.107 1.979
H -3.165 -0.834 -0.517
H -2.592 0.831 -0.334
H -0.950 -1.656 -0.911
H -1.211 -0.313 -2.869
H -0.912 1.185 -1.989
H 2.423 -0.096 -1.263
H 1.977 1.504 -1.878
H 0.253 1.772 -0.226
H 2.667 0.505 1.130
H 2.570 2.175 0.562
H 1.516 1.633 1.864